Computed vibrations of COC(=O)[C@H]1C[C@H](OC(F)F)C[C@H](F)O1, C8H11F3O4 (isolated molecules, harmonic)

Vibrational wavenumbers, cm⁻¹: 14, 29, 50, 68, 103, 124, 140, 154, 183, 233, 268, 304, 320, 368, 387, 424, 478, 501, 520, 576, 631, 655, 699, 770, 817, 832, 911, 927, 959, 966, 1001, 1014, 1068, 1076, 1092, 1126, 1141, 1181, 1186, 1193, 1213, 1221, 1234, 1270, 1287, 1327, 1353, 1373, 1386, 1392, 1399, 1407, 1421, 1437, 1449, 1466, 1478, 1486, 1498, 1507, 1793, 3033, 3047, 3062, 3068, 3074, 3077, 3112, 3136, 3139, 3150, 3186
Zero-point energy: 125.8 kcal/mol
Entropy at 298.15 K (vibrations below 60 cm^-1 counted as 60): 507.0 J/(mol K)
Rotational constants (GHz): 1.157, 0.312, 0.285